Bond strengths, computed (gas phase, 298.15 K, ±0.6 kcal/mol):

**O=Cc1c[nH]c2cc(-c3ccccc3)ccc12**

bond	radicals formed	bond dissociation enthalpy (kcal/mol)
C-C	formyl radical ([CH]=O) + [c]1c[nH]c2cc(-c3ccccc3)ccc12	108.7
C-C	O=Cc1c[nH]c2c[c]ccc12 + phenyl radical ([c]1ccccc1)	118.3
C-H	O=[C]c1c[nH]c2cc(-c3ccccc3)ccc12 + hydrogen atom ([H])	90.0
C-H	O=Cc1[c][nH]c2cc(-c3ccccc3)ccc12 + hydrogen atom ([H])	119.4
N-H	O=CC1=C[N]c2cc(-c3ccccc3)ccc21 + hydrogen atom ([H])	93.4
C-H	O=Cc1c[nH]c2[c]c(-c3ccccc3)ccc12 + hydrogen atom ([H])	113.7
C-H	O=Cc1c[nH]c2cc(-c3[c]cccc3)ccc12 + hydrogen atom ([H])	112.3
C-H	O=Cc1c[nH]c2cc(-c3c[c]ccc3)ccc12 + hydrogen atom ([H])	112.5
C-H	O=Cc1c[nH]c2cc(-c3cc[c]cc3)ccc12 + hydrogen atom ([H])	113.0
C-H	O=Cc1c[nH]c2cc(-c3ccccc3)[c]cc12 + hydrogen atom ([H])	112.8
C-H	O=Cc1c[nH]c2cc(-c3ccccc3)c[c]c12 + hydrogen atom ([H])	114.4

**CC(CC#N)S(C)(=O)=O**

bond	radicals formed	bond dissociation enthalpy (kcal/mol)
C-C	methyl radical ([CH3]) + CS(=O)(=O)[CH]CC#N	92.9
C-C	C[CH]S(C)(=O)=O + [CH2]C#N	82.1
C-C	[CH2]C(C)S(C)(=O)=O + [C]#N	118.7
C-S	C[CH]CC#N + C[S](=O)=O	70.8
C-S	CC(CC#N)[S](=O)=O + methyl radical ([CH3])	72.3
C-H	[CH2]C(CC#N)S(C)(=O)=O + hydrogen atom ([H])	101.1
C-H	C[C](CC#N)S(C)(=O)=O + hydrogen atom ([H])	98.2
C-H	CC([CH]C#N)S(C)(=O)=O + hydrogen atom ([H])	92.4
C-H	[CH2]S(=O)(=O)C(C)CC#N + hydrogen atom ([H])	104.6

**NC(=O)CNC(=O)C(C=O)CC=O**

bond	radicals formed	bond dissociation enthalpy (kcal/mol)
C-N	amino radical ([NH2]) + O=[C]CNC(=O)C(C=O)CC=O	100.3
C-C	N[C]=O + [CH2]NC(=O)C(C=O)CC=O	82.0
C-N	[CH2]C(N)=O + [NH]C(=O)C(C=O)CC=O	95.7
C-N	[NH]CC(N)=O + O=[C]C(C=O)CC=O	98.9
C-C	NC(=O)CN[C]=O + O=C[CH]CC=O	80.6
C-C	NC(=O)CNC(=O)[CH]CC=O + formyl radical ([CH]=O)	78.0
C-C	NC(=O)CNC(=O)[CH]C=O + [CH2]C=O	73.7
C-C	[CH2]C(C=O)C(=O)NCC(N)=O + formyl radical ([CH]=O)	86.4
N-H	[NH]C(=O)CNC(=O)C(C=O)CC=O + hydrogen atom ([H])	112.8
C-H	NC(=O)[CH]NC(=O)C(C=O)CC=O + hydrogen atom ([H])	89.1
N-H	NC(=O)C[N]C(=O)C(C=O)CC=O + hydrogen atom ([H])	109.9
C-H	NC(=O)CNC(=O)[C](C=O)CC=O + hydrogen atom ([H])	89.8
C-H	NC(=O)CNC(=O)C([C]=O)CC=O + hydrogen atom ([H])	91.6
C-H	NC(=O)CNC(=O)C([CH]C=O)C=O + hydrogen atom ([H])	92.1
C-H	NC(=O)CNC(=O)C(C=O)C[C]=O + hydrogen atom ([H])	92.0

**CC(=O)CNc1cccc(C2CC2)c1**

bond	radicals formed	bond dissociation enthalpy (kcal/mol)
C-C	methyl radical ([CH3]) + O=[C]CNc1cccc(C2CC2)c1	87.0
C-C	acetyl radical (C[C]=O) + [CH2]Nc1cccc(C2CC2)c1	75.6
C-N	[CH2]C(C)=O + [NH]c1cccc(C2CC2)c1	68.4
C-N	CC(=O)C[NH] + [c]1cccc(C2CC2)c1	101.1
C-C	CC(=O)CNc1c[c]ccc1 + [CH]1CC1	112.2
C-H	[CH2]C(=O)CNc1cccc(C2CC2)c1 + hydrogen atom ([H])	96.2
C-H	CC(=O)[CH]Nc1cccc(C2CC2)c1 + hydrogen atom ([H])	75.4
N-H	CC(=O)C[N]c1cccc(C2CC2)c1 + hydrogen atom ([H])	90.6
C-H	CC(=O)CNc1[c]ccc(C2CC2)c1 + hydrogen atom ([H])	113.0
C-H	CC(=O)CNc1c[c]cc(C2CC2)c1 + hydrogen atom ([H])	112.3
C-H	CC(=O)CNc1cc[c]c(C2CC2)c1 + hydrogen atom ([H])	113.2
C-H	CC(=O)CNc1cccc([C]2CC2)c1 + hydrogen atom ([H])	97.5
C-H	CC(=O)CNc1cccc(C2[CH]C2)c1 + hydrogen atom ([H])	108.9
C-H	CC(=O)CNc1[c]c(C2CC2)ccc1 + hydrogen atom ([H])	112.7

**NCC1CCC(C=O)C1**

bond	radicals formed	bond dissociation enthalpy (kcal/mol)
C-N	amino radical ([NH2]) + [CH2]C1CCC(C=O)C1	86.0
C-C	[CH2]N + O=CC1C[CH]CC1	79.9
C-C	NCC1C[CH]CC1 + formyl radical ([CH]=O)	81.2
N-H	[NH]CC1CCC(C=O)C1 + hydrogen atom ([H])	99.9
C-H	N[CH]C1CCC(C=O)C1 + hydrogen atom ([H])	92.3
C-H	NC[C]1CCC(C=O)C1 + hydrogen atom ([H])	96.4
C-H	NCC1[CH]CC(C=O)C1 + hydrogen atom ([H])	96.5
C-H	NCC1C[CH]C(C=O)C1 + hydrogen atom ([H])	96.9
C-H	NCC1CC[C](C=O)C1 + hydrogen atom ([H])	86.0
C-H	NCC1CCC([C]=O)C1 + hydrogen atom ([H])	89.8
C-H	NCC1[CH]C(C=O)CC1 + hydrogen atom ([H])	97.2

**CCc1nc(C(=O)OC)cc(C(F)(F)F)n1**

bond	radicals formed	bond dissociation enthalpy (kcal/mol)
C-C	methyl radical ([CH3]) + [CH2]c1nc(C(=O)OC)cc(C(F)(F)F)n1	80.8
C-C	ethyl radical ([CH2]C) + COC(=O)c1cc(C(F)(F)F)n[c]n1	103.6
C-C	CCc1n[c]cc(C(F)(F)F)n1 + CO[C]=O	98.4
C-O	CCc1nc([C]=O)cc(C(F)(F)F)n1 + methoxy radical (C[O])	101.8
C-O	CCc1nc(C([O])=O)cc(C(F)(F)F)n1 + methyl radical ([CH3])	89.4
C-C	CCc1n[c]cc(C(=O)OC)n1 + F[C](F)F	102.2
C-F	CCc1nc([C](F)F)cc(C(=O)OC)n1 + fluorine atom ([F])	117.6
C-H	[CH2]Cc1nc(C(=O)OC)cc(C(F)(F)F)n1 + hydrogen atom ([H])	102.4
C-H	C[CH]c1nc(C(=O)OC)cc(C(F)(F)F)n1 + hydrogen atom ([H])	88.2
C-H	[CH2]OC(=O)c1cc(C(F)(F)F)nc(CC)n1 + hydrogen atom ([H])	99.5
C-H	CCc1nc(C(=O)OC)[c]c(C(F)(F)F)n1 + hydrogen atom ([H])	117.8

**NC(=O)c1ccc(C=O)o1**

bond	radicals formed	bond dissociation enthalpy (kcal/mol)
C-N	amino radical ([NH2]) + O=[C]c1ccc(C=O)o1	101.6
C-C	N[C]=O + O=Cc1cc[c]o1	109.1
C-C	NC(=O)c1cc[c]o1 + formyl radical ([CH]=O)	105.5
N-H	[NH]C(=O)c1ccc(C=O)o1 + hydrogen atom ([H])	113.8
C-H	NC(=O)c1[c]cc(C=O)o1 + hydrogen atom ([H])	121.7
C-H	NC(=O)c1c[c]c(C=O)o1 + hydrogen atom ([H])	120.4
C-H	NC(=O)c1ccc([C]=O)o1 + hydrogen atom ([H])	91.2

**CC(C)(C)CCc1cccc(C(N)=O)c1**

bond	radicals formed	bond dissociation enthalpy (kcal/mol)
C-C	methyl radical ([CH3]) + C[C](C)CCc1cccc(C(N)=O)c1	86.8
C-C	tert-butyl radical (C[C](C)C) + [CH2]Cc1cccc(C(N)=O)c1	86.7
C-C	[CH2]C(C)(C)C + [CH2]c1cccc(C(N)=O)c1	77.6
C-C	[CH2]CC(C)(C)C + NC(=O)c1c[c]ccc1	102.8
C-C	CC(C)(C)CCc1c[c]ccc1 + N[C]=O	100.6
C-N	CC(C)(C)CCc1cccc([C]=O)c1 + amino radical ([NH2])	97.8
C-H	[CH2]C(C)(C)CCc1cccc(C(N)=O)c1 + hydrogen atom ([H])	101.9
C-H	CC(C)(C)[CH]Cc1cccc(C(N)=O)c1 + hydrogen atom ([H])	99.7
C-H	CC(C)(C)C[CH]c1cccc(C(N)=O)c1 + hydrogen atom ([H])	87.6
C-H	CC(C)(C)CCc1[c]ccc(C(N)=O)c1 + hydrogen atom ([H])	112.7
C-H	CC(C)(C)CCc1c[c]cc(C(N)=O)c1 + hydrogen atom ([H])	112.7
C-H	CC(C)(C)CCc1cc[c]c(C(N)=O)c1 + hydrogen atom ([H])	111.0
N-H	CC(C)(C)CCc1cccc(C([NH])=O)c1 + hydrogen atom ([H])	110.3
C-H	CC(C)(C)CCc1[c]c(C(N)=O)ccc1 + hydrogen atom ([H])	110.8